Calculated positions (pm) and forces (nN, ±0.014), a distorted molecule. Atoms in the order of the SMILES, hydrogens last

## CN(Cc1ccco1)C(=O)CC#N

Energy above the relaxed shape: 252 zJ

atom	x (pm)	y (pm)	z (pm)	Fx (nN)	Fy (nN)	Fz (nN)
C1	155.2	-148.7	88.5	4.976	3.105	4.478
N2	32.3	-75.7	105.2	-3.830	-3.702	-1.204
C3	27.4	62.3	74.8	4.820	0.983	-2.492
C4	47.6	101.1	-74.4	0.546	-1.161	7.572
C5	148.3	161.5	-136.8	3.427	0.217	-2.153
C6	111.2	161.2	-277.5	-2.782	-0.360	1.915
C7	-18.2	110.7	-278.4	3.271	-0.014	1.587
O8	-54.7	67.8	-148.0	-0.999	1.010	-5.540
C9	-84.8	-152.5	100.8	1.349	0.667	0.043
O10	-83.7	-272.2	100.0	0.832	-2.751	-0.052
C11	-221.8	-91.2	98.9	5.889	10.642	-2.601
C12	-239.5	3.7	209.6	-2.390	0.956	5.578
N13	-261.9	60.2	312.2	1.330	-2.130	-5.110
H14	205.3	-141.2	-8.5	-0.812	0.178	-0.092
H15	232.6	-93.9	169.4	-2.633	-2.227	-3.401
H16	152.7	-252.0	121.6	-0.945	0.198	-0.241
H17	110.7	102.2	132.0	0.158	1.038	-0.120
H18	-59.0	106.0	110.7	-2.797	1.305	1.124
H19	249.9	186.5	-98.4	-2.121	-0.233	-0.252
H20	172.2	198.2	-358.2	-0.511	-0.093	-0.195
H21	-82.5	86.0	-356.9	-1.501	-0.398	-1.120
H22	-290.9	-159.9	86.3	-5.205	-5.278	0.049
H23	-225.0	-22.7	3.8	-0.070	-1.957	2.227